# Computed bonds broken and formed (gas phase, 298.15 K, bond dissociation enthalpies in kcal/mol, ±0.6 kcal/mol)

O=CC(O)C(=O)OCCc1ccccc1 + chloromethane (CCl) → methane (C) + O=CC(O)C(=O)OC(Cl)Cc1ccccc1: ΔH -5.7 kcal/mol
  broken: H-C in O=CC(O)C(=O)OCCc1ccccc1 99.4, C-Cl in chloromethane (CCl) 83.6
  formed: H-C in methane (C) 104.7, C-Cl in O=CC(O)C(=O)OC(Cl)Cc1ccccc1 84.0